**Computed effects of one substituent (gas phase, 298.15 K, from a machine-learned potential, ±0.03 eV)**

Bond dissociation enthalpy:

{"substituent": "dimethylamino", "molecule": "CC(=O)Oc1cccc(CCN(C)C)c1", "product": "CC(=O)Oc1cc[c]c(CCN(C)C)c1 + [H]", "bond_dissociation_enthalpy_ev": 4.916}
{"substituent": "ethyl", "molecule": "CCCCc1cccc(OC(C)=O)c1", "product": "CCCCc1[c]ccc(OC(C)=O)c1 + [H]", "bond_dissociation_enthalpy_ev": 4.903}
{"substituent": "fluoro", "molecule": "CC(=O)Oc1cccc(CCF)c1", "product": "CC(=O)Oc1cc[c]c(CCF)c1 + [H]", "bond_dissociation_enthalpy_ev": 4.918}
{"substituent": "hydroxy", "molecule": "CC(=O)Oc1cccc(CCO)c1", "product": "CC(=O)Oc1cc[c]c(CCO)c1 + [H]", "bond_dissociation_enthalpy_ev": 4.913}
{"substituent": "trifluoromethyl", "molecule": "CC(=O)Oc1cccc(CCC(F)(F)F)c1", "product": "CC(=O)Oc1cc[c]c(CCC(F)(F)F)c1 + [H]", "bond_dissociation_enthalpy_ev": 4.920}
{"substituent": "H", "molecule": "CCc1cccc(OC(C)=O)c1", "product": "CCc1[c]ccc(OC(C)=O)c1 + [H]", "bond_dissociation_enthalpy_ev": 4.910}
{"substituent": "bromo", "molecule": "CC(=O)Oc1cccc(CCBr)c1", "product": "CC(=O)Oc1cc[c]c(CCBr)c1 + [H]", "bond_dissociation_enthalpy_ev": 4.920}
{"substituent": "mercapto", "molecule": "CC(=O)Oc1cccc(CCS)c1", "product": "CC(=O)Oc1cc[c]c(CCS)c1 + [H]", "bond_dissociation_enthalpy_ev": 4.909}

{"substituent": "phenoxy", "molecule": "O=C(COC(F)(F)F)NCOc1ccccc1", "product": "O=C([CH]OC(F)(F)F)NCOc1ccccc1 + [H]", "bond_dissociation_enthalpy_ev": 4.081}
{"substituent": "H", "molecule": "CNC(=O)COC(F)(F)F", "product": "CNC(=O)[CH]OC(F)(F)F + [H]", "bond_dissociation_enthalpy_ev": 4.103}
{"substituent": "aminomethyl", "molecule": "NCCNC(=O)COC(F)(F)F", "product": "NCCNC(=O)[CH]OC(F)(F)F + [H]", "bond_dissociation_enthalpy_ev": 4.098}
{"substituent": "4-methylphenyl", "molecule": "Cc1ccc(CNC(=O)COC(F)(F)F)cc1", "product": "Cc1ccc(CNC(=O)[CH]OC(F)(F)F)cc1 + [H]", "bond_dissociation_enthalpy_ev": 4.098}
{"substituent": "2-thienyl", "molecule": "O=C(COC(F)(F)F)NCc1cccs1", "product": "O=C([CH]OC(F)(F)F)NCc1cccs1 + [H]", "bond_dissociation_enthalpy_ev": 4.094}
{"substituent": "acetyl", "molecule": "CC(=O)CNC(=O)COC(F)(F)F", "product": "CC(=O)CNC(=O)[CH]OC(F)(F)F + [H]", "bond_dissociation_enthalpy_ev": 4.086}

Deprotonation enthalpy:

{"substituent": "cyano", "molecule": "CC(C)(C)CC(N)CC#N", "product": "CC(C)(C)CC([NH-])CC#N", "deprotonation_enthalpy_ev": 16.351}
{"substituent": "methylsulfonyl", "molecule": "CC(C)(C)CC(N)CS(C)(=O)=O", "product": "CC(C)(C)CC([NH-])CS(C)(=O)=O", "deprotonation_enthalpy_ev": 16.404}
{"substituent": "acetamido", "molecule": "CC(=O)NCC(N)CC(C)(C)C", "product": "CC(=O)NCC([NH-])CC(C)(C)C", "deprotonation_enthalpy_ev": 16.251}
{"substituent": "mercapto", "molecule": "CC(C)(C)CC(N)CS", "product": "CC(C)(C)CC([NH-])CS", "deprotonation_enthalpy_ev": 16.577}
{"substituent": "amino", "molecule": "CC(C)(C)CC(N)CN", "product": "CC(C)(C)CC([NH-])CN", "deprotonation_enthalpy_ev": 16.778}
{"substituent": "phenyl", "molecule": "CC(C)(C)CC(N)Cc1ccccc1", "product": "CC(C)(C)CC([NH-])Cc1ccccc1", "deprotonation_enthalpy_ev": 16.713}
{"substituent": "aminomethyl", "molecule": "CC(C)(C)CC(N)CCN", "product": "CC(C)(C)CC([NH-])CCN", "deprotonation_enthalpy_ev": 16.830}
{"substituent": "ethynyl", "molecule": "C#CCC(N)CC(C)(C)C", "product": "C#CCC([NH-])CC(C)(C)C", "deprotonation_enthalpy_ev": 16.743}